Computed geometry (gas phase, Å, at the energy minimum):

CSc1cnccc1OC(=O)C#Cc1ccco1, C13H9NO3S

Rotational constants (GHz): 0.946, 0.154, 0.143

27
CSc1cnccc1OC(=O)C#Cc1ccco1
C -5.0574 2.3091 -2.4536
H 3.0780 2.6785 0.8511
C -5.4673 1.6047 -1.3671
H 4.0628 -0.7381 2.8472
H -2.9814 2.4376 -3.3206
H -6.4202 1.4856 -0.8856
C 0.2495 -0.3784 -0.5375
C 1.6473 -2.9922 0.9832
C 1.3621 -1.6415 1.0710
H 0.9733 -3.6594 0.4671
H -5.6715 2.9297 -3.0804
O -4.4371 0.9313 -0.8057
H 4.1606 1.3032 1.1337
O 0.1624 -1.1862 0.5514
C 3.3711 -1.3684 2.3016
H 2.9784 1.2502 -0.2083
H 3.0760 -4.4992 1.5212
C 2.2311 -0.7861 1.7413
C -1.0440 0.1542 -0.8680
C -3.3327 1.2152 -1.5581
S 1.9078 0.9392 1.9254
N 3.6780 -2.6613 2.2218
C 2.8179 -3.4499 1.5715
C 3.1672 1.5954 0.8043
C -2.1092 0.6364 -1.1766
C -3.6621 2.0560 -2.5812
O 1.2596 -0.1656 -1.1490

CSc1cnccc1Sc1c(O)ccc2c1C[C@@H](N)[C@H]2S(C)(=O)=O, C16H18N2O3S3

Rotational constants (GHz): 0.318, 0.132, 0.119

42
CSc1cnccc1Sc1c(O)ccc2c1C[C@@H](N)[C@H]2S(C)(=O)=O
O 2.2677 1.6162 -0.4118
C 0.1372 2.7028 0.6764
S -1.3395 -4.9151 0.2385
H 2.7946 3.6633 1.5069
C 2.6221 4.0376 0.5024
C -2.5897 1.7664 -1.8550
H -1.0440 -3.4364 2.1264
H -3.4575 -1.2592 -1.9732
C -0.5406 -2.4912 -0.8512
C -1.0298 0.6957 0.1819
C -0.8585 -4.4898 1.9302
C -1.7060 2.5829 -1.1692
O -3.5326 -0.3429 -2.2755
C -1.8983 -0.1403 -0.5181
H -0.1146 3.7109 1.0087
C 0.3330 1.7106 1.8535
H 0.7958 -0.1776 0.8769
H 0.1877 -4.7309 2.0969
C -0.0788 0.3370 1.2833
H 0.2111 -0.6700 -1.7462
C -2.6801 0.4065 -1.5454
C -0.2521 -3.8486 -0.6550
C -0.9282 2.0408 -0.1491
C 1.5116 -2.3417 -2.0689
H 2.2317 -1.7563 -2.6253
H 2.1249 5.0036 0.5122
C 0.3703 -1.7243 -1.5712
H -1.6089 3.6241 -1.4403
O 1.1898 3.5172 -1.5897
H 3.5452 4.0931 -0.0703
H -0.4145 2.0065 2.5919
H 1.5895 1.3565 3.4127
H -3.2053 2.1517 -2.6543
H 2.3156 1.2799 1.9535
S -2.0361 -1.8594 -0.1491
N 1.6321 1.7900 2.5012
C 0.9198 -4.3576 -1.2124
H -1.4801 -5.0936 2.5877
H -0.5277 -0.3061 2.0409
S 1.5984 2.8914 -0.3650
H 1.1465 -5.4081 -1.0776
N 1.7983 -3.6358 -1.9086